## Conformers (calculated, isolated molecules, atoms numbered as in the SMILES, hydrogens last, ±0.4 kJ/mol)

### CC[C@@H]1CCN(Cc2ccccc2)C(=O)C1

| conformer | shape | energy above the lowest (kJ/mol) |
| --- | --- | --- |
| 1 | C1-C2-C3-C4 -178°; C5-N6-C7-C8 70°; N6-C7-C8-C9 71° | 0.00 |
| 2 | C1-C2-C3-C4 -66°; C5-N6-C7-C8 69°; N6-C7-C8-C9 72° | 0.20 |
| 3 | C1-C2-C3-C4 -68°; C5-N6-C7-C8 -76°; N6-C7-C8-C9 123° | 0.67 |
| 4 | C1-C2-C3-C4 -170°; C5-N6-C7-C8 -70°; N6-C7-C8-C9 -68° | 1.49 |
| 5 | C1-C2-C3-C4 57°; C5-N6-C7-C8 69°; N6-C7-C8-C9 71° | 3.80 |

### CC[C@@H]1CCN(Cl)C(=O)C1

| conformer | shape | energy above the lowest (kJ/mol) |
| --- | --- | --- |
| 1 | C1-C2-C3-C4 -177° | 0.00 |
| 2 | C1-C2-C3-C4 -59° | 2.08 |
| 3 | C1-C2-C3-C4 59° | 3.64 |
| 4 | C1-C2-C3-C4 82° | 12.19 |
| 5 | C1-C2-C3-C4 -61° | 13.20 |

### CC[C@@H]1CCN(F)C(=O)C1

| conformer | shape | energy above the lowest (kJ/mol) |
| --- | --- | --- |
| 1 | C1-C2-C3-C4 -175° | 0.00 |
| 2 | C1-C2-C3-C4 -59° | 2.67 |
| 3 | C1-C2-C3-C4 60° | 3.64 |
| 4 | C1-C2-C3-C4 81° | 14.24 |
| 5 | C1-C2-C3-C4 -60° | 15.26 |

### CC[C@@H]1CCN(OC(C)=O)C(=O)C1

| conformer | shape | energy above the lowest (kJ/mol) |
| --- | --- | --- |
| 1 | C1-C2-C3-C4 -176°; C5-N6-O7-C8 84°; N6-O7-C8-C9 171° | 0.00 |
| 2 | C1-C2-C3-C4 -66°; C5-N6-O7-C8 84°; N6-O7-C8-C9 171° | 0.03 |
| 3 | C1-C2-C3-C4 59°; C5-N6-O7-C8 84°; N6-O7-C8-C9 170° | 3.57 |
| 4 | C1-C2-C3-C4 -177°; C5-N6-O7-C8 -120°; N6-O7-C8-C9 -171° | 5.88 |
| 5 | C1-C2-C3-C4 -61°; C5-N6-O7-C8 -80°; N6-O7-C8-C9 -170° | 14.37 |

### CC[C@@H]1CCN(SC)C(=O)C1

| conformer | shape | energy above the lowest (kJ/mol) |
| --- | --- | --- |
| 1 | C1-C2-C3-C4 -177°; C5-N6-S7-C8 97° | 0.00 |
| 2 | C1-C2-C3-C4 -66°; C5-N6-S7-C8 96° | 0.04 |
| 3 | C1-C2-C3-C4 -68°; C5-N6-S7-C8 -111° | 1.64 |
| 4 | C1-C2-C3-C4 59°; C5-N6-S7-C8 95° | 3.71 |
| 5 | C1-C2-C3-C4 56°; C5-N6-S7-C8 -111° | 5.26 |